**Computed bond dissociation enthalpies (gas phase, 298.15 K, ±0.02 eV)**

O=C(O)c1cccc(C(F)(F)F)c1:

bond: radicals formed | bond dissociation enthalpy (eV)
C-O: O=[C]c1cccc(C(F)(F)F)c1 + hydroxyl radical, [OH] | 4.774
C-C: O=[C]O + FC(F)(F)c1c[c]ccc1 | 4.622
C-C: O=C(O)c1c[c]ccc1 + F[C](F)F | 4.770
C-F: O=C(O)c1cccc([C](F)F)c1 + fluorine atom, [F] | 5.166
O-H: [O]C(=O)c1cccc(C(F)(F)F)c1 + hydrogen atom, [H] | 4.786
C-H: O=C(O)c1[c]ccc(C(F)(F)F)c1 + hydrogen atom, [H] | 4.963
C-H: O=C(O)c1c[c]cc(C(F)(F)F)c1 + hydrogen atom, [H] | 4.932
C-H: O=C(O)c1cc[c]c(C(F)(F)F)c1 + hydrogen atom, [H] | 4.956
C-H: O=C(O)c1[c]c(C(F)(F)F)ccc1 + hydrogen atom, [H] | 5.003

O=C(O)c1cccc(CO)c1:

C-O: O=[C]c1cccc(CO)c1 + hydroxyl radical, [OH] | 4.753
C-C: O=[C]O + OCc1c[c]ccc1 | 4.630
C-C: O=C(O)c1c[c]ccc1 + [CH2]O | 4.314
C-O: [CH2]c1cccc(C(=O)O)c1 + hydroxyl radical, [OH] | 3.538
O-H: [O]C(=O)c1cccc(CO)c1 + hydrogen atom, [H] | 4.752
C-H: O=C(O)c1[c]ccc(CO)c1 + hydrogen atom, [H] | 4.947
C-H: O=C(O)c1c[c]cc(CO)c1 + hydrogen atom, [H] | 4.897
C-H: O=C(O)c1cc[c]c(CO)c1 + hydrogen atom, [H] | 4.916
C-H: O=C(O)c1cccc([CH]O)c1 + hydrogen atom, [H] | 3.602
O-H: [O]Cc1cccc(C(=O)O)c1 + hydrogen atom, [H] | 4.551
C-H: O=C(O)c1[c]c(CO)ccc1 + hydrogen atom, [H] | 4.951

O=C(O)c1cccc(F)c1:

C-O: O=[C]c1cccc(F)c1 + hydroxyl radical, [OH] | 4.760
C-C: O=[C]O + Fc1c[c]ccc1 | 4.614
C-F: O=C(O)c1c[c]ccc1 + fluorine atom, [F] | 5.475
O-H: [O]C(=O)c1cccc(F)c1 + hydrogen atom, [H] | 4.768
C-H: O=C(O)c1[c]ccc(F)c1 + hydrogen atom, [H] | 4.979
C-H: O=C(O)c1c[c]cc(F)c1 + hydrogen atom, [H] | 4.918
C-H: O=C(O)c1cc[c]c(F)c1 + hydrogen atom, [H] | 5.003
C-H: O=C(O)c1[c]c(F)ccc1 + hydrogen atom, [H] | 5.050

O=C(O)c1cccc(S)c1:

C-O: O=[C]c1cccc(S)c1 + hydroxyl radical, [OH] | 4.754
C-C: O=[C]O + Sc1c[c]ccc1 | 4.621
C-S: O=C(O)c1c[c]ccc1 + sulfanyl radical, [SH] | 3.807
O-H: [O]C(=O)c1cccc(S)c1 + hydrogen atom, [H] | 4.759
C-H: O=C(O)c1[c]ccc(S)c1 + hydrogen atom, [H] | 4.968
C-H: O=C(O)c1c[c]cc(S)c1 + hydrogen atom, [H] | 4.909
C-H: O=C(O)c1cc[c]c(S)c1 + hydrogen atom, [H] | 4.921
S-H: O=C(O)c1cccc([S])c1 + hydrogen atom, [H] | 3.521
C-H: O=C(O)c1[c]c(S)ccc1 + hydrogen atom, [H] | 4.944

O=Cc1cccc(C(F)(F)F)c1:

C-C: formyl radical, [CH]=O + FC(F)(F)c1c[c]ccc1 | 4.278
C-C: O=Cc1c[c]ccc1 + F[C](F)F | 4.758
C-F: O=Cc1cccc([C](F)F)c1 + fluorine atom, [F] | 5.153
C-H: O=[C]c1cccc(C(F)(F)F)c1 + hydrogen atom, [H] | 3.961
C-H: O=Cc1[c]ccc(C(F)(F)F)c1 + hydrogen atom, [H] | 4.945
C-H: O=Cc1c[c]cc(C(F)(F)F)c1 + hydrogen atom, [H] | 4.924
C-H: O=Cc1cc[c]c(C(F)(F)F)c1 + hydrogen atom, [H] | 4.961
C-H: O=Cc1[c]c(C(F)(F)F)ccc1 + hydrogen atom, [H] | 4.983

O=Cc1cccc(C2CC2)c1:

C-C: formyl radical, [CH]=O + [c]1cccc(C2CC2)c1 | 4.300
C-C: O=Cc1c[c]ccc1 + [CH]1CC1 | 4.902
C-H: O=[C]c1cccc(C2CC2)c1 + hydrogen atom, [H] | 3.937
C-H: O=Cc1[c]ccc(C2CC2)c1 + hydrogen atom, [H] | 4.934
C-H: O=Cc1c[c]cc(C2CC2)c1 + hydrogen atom, [H] | 4.887
C-H: O=Cc1cc[c]c(C2CC2)c1 + hydrogen atom, [H] | 4.864
C-H: O=Cc1cccc([C]2CC2)c1 + hydrogen atom, [H] | 4.241
C-H: O=Cc1cccc(C2[CH]C2)c1 + hydrogen atom, [H] | 4.701
C-H: O=Cc1[c]c(C2CC2)ccc1 + hydrogen atom, [H] | 4.896

O=Cc1cccc(O)c1:

C-C: formyl radical, [CH]=O + Oc1c[c]ccc1 | 4.314
C-O: O=Cc1c[c]ccc1 + hydroxyl radical, [OH] | 4.861
C-H: O=[C]c1cccc(O)c1 + hydrogen atom, [H] | 3.960
C-H: O=Cc1[c]ccc(O)c1 + hydrogen atom, [H] | 4.963
C-H: O=Cc1c[c]cc(O)c1 + hydrogen atom, [H] | 4.905
C-H: O=Cc1cc[c]c(O)c1 + hydrogen atom, [H] | 4.949
O-H: [O]c1cccc(C=O)c1 + hydrogen atom, [H] | 3.874
C-H: O=Cc1[c]c(O)ccc1 + hydrogen atom, [H] | 4.983

OCc1cccc(CO)c1:

C-O: hydroxyl radical, [OH] + [CH2]c1cccc(CO)c1 | 3.518
C-C: [CH2]O + OCc1c[c]ccc1 | 4.281
O-H: [O]Cc1cccc(CO)c1 + hydrogen atom, [H] | 4.544
C-H: O[CH]c1cccc(CO)c1 + hydrogen atom, [H] | 3.591
C-H: OCc1[c]ccc(CO)c1 + hydrogen atom, [H] | 4.896
C-H: OCc1c[c]cc(CO)c1 + hydrogen atom, [H] | 4.868
C-H: OCc1[c]c(CO)ccc1 + hydrogen atom, [H] | 4.880